Geometry of C#C/C=C/Cc1ccc([N+](=O)[O-])cc1, C11H9NO2, calculated (isolated molecules, Å, at the energy minimum):

23
C#C/C=C/Cc1ccc([N+](=O)[O-])cc1
C -0.4914 -0.2004 -4.8871
C -0.6015 -0.2205 -3.6847
C -0.6954 -0.2333 -2.2623
C -1.8176 -0.5656 -1.6121
C -1.9763 -0.5973 -0.1177
C -0.7399 -0.2159 0.6446
C 0.1982 -1.1848 1.0019
C 1.3566 -0.8408 1.6846
C 1.5621 0.4921 2.0030
N 2.7820 0.8677 2.7282
O 2.9374 2.0487 3.0019
O 3.5684 -0.0235 3.0129
C 0.6547 1.4826 1.6628
C -0.4969 1.1164 0.9798
H -0.3990 -0.1817 -5.9443
H 0.1956 0.0426 -1.7119
H -2.6937 -0.8373 -2.1888
H -2.2919 -1.6016 0.1758
H -2.7977 0.0686 0.1584
H 0.0189 -2.2201 0.7445
H 2.0889 -1.5782 1.9721
H 0.8555 2.5069 1.9334
H -1.2169 1.8754 0.7047

Rotational constants (GHz): 1.437, 0.308, 0.291